# Tautomers, computed (isolated molecules, 298.15 K, ±3 kJ/mol)

tautomer A: tautomer B, ΔH (A to B) (kJ/mol), ΔG (A to B) (kJ/mol), B at equilibrium (%)
- CS(=O)(=O)c1cccc(C(O)=NC=C(N)O)c1: CS(=O)(=O)c1cccc(C(=O)NCC(N)=O)c1, -121, -123, >99
- CS(=O)(=O)c1cccc(C(O)=NCC(=N)O)c1: CS(=O)(=O)c1cccc(C(=O)NCC(N)=O)c1, -105, -112, >99
- CS(=O)(=O)c1cccc(C(=O)NC=C(N)O)c1: CS(=O)(=O)c1cccc(C(=O)NCC(N)=O)c1, -82, -87, >99
- CS(=O)(=O)c1cccc(C(=O)NCC(=N)O)c1: CS(=O)(=O)c1cccc(C(=O)NCC(N)=O)c1, -55, -58, >99
- CC(C)CNC(=O)C1=CC=CC(=O)C1: CC(C)CNC(=O)c1cccc(O)c1, -75, -72, >99
- CC(C)CN=C(O)C1=CC=CC(=O)C1: CC(C)CNC(=O)c1cccc(O)c1, -127, -123, >99
- CC(C)CN=C(O)c1cccc(O)c1: CC(C)CNC(=O)c1cccc(O)c1, -57, -57, >99
- C=C(O)Oc1csc(C(C)(C)C)n1: CC(=O)Oc1csc(C(C)(C)C)n1, -99, -103, >99
- N#CCC=CC1=CC=CC(=O)C1: N#CCC=Cc1cccc(O)c1, -63, -61, >99